## Reaction thermochemistry, computed (isolated molecules, 298.15 K, ±0.03 eV)

{"reaction": "C1CC(CCC2CC2)C1 + C → CC1CC1 + CCC1CCC1", "delta_h_ev": 0.132, "delta_g_ev": 0.053}
{"reaction": "C1CC(CCC2CC2)C1 + [H][H] → CC(C)CCC1CCC1", "delta_h_ev": -1.617, "delta_g_ev": -1.267}
{"reaction": "C1CC(CCC2CC2)C1 + [H][H] → CCC(C)CCC1CC1", "delta_h_ev": -1.484, "delta_g_ev": -1.169}
{"reaction": "C1CC(CCC2CC2)C1 + [H][H] → CCCCCC1CCC1", "delta_h_ev": -1.561, "delta_g_ev": -1.230}
{"reaction": "C1CC(CCC2CC2)C1 + [H][H] → CCCCCCC1CC1", "delta_h_ev": -1.438, "delta_g_ev": -1.132}
{"reaction": "C1CC(CCC2CC2)C1 + C → CC1CCC1 + CCC1CC1", "delta_h_ev": 0.131, "delta_g_ev": 0.050}
{"reaction": "C1CC(CCC2CC2)C1 + ClCl → ClC(CC1CC1)C1CCC1 + Cl", "delta_h_ev": -1.404, "delta_g_ev": -1.358}
{"reaction": "C1CC(CCC2CC2)C1 + ClCl → ClC(CC1CCC1)C1CC1 + Cl", "delta_h_ev": -1.408, "delta_g_ev": -1.374}